Effects of one substituent (calculated, gas phase, 298.15 K, ±2 kJ/mol):

Bond dissociation enthalpy:

substituent: molecule | product | bond dissociation enthalpy (kJ/mol)
methylsulfonyl: CS(=O)(=O)CCCCC(F)(F)F | CS(=O)(=O)CCC[CH]C(F)(F)F + [H] | 424
bromo: FC(F)(F)CCCCBr | FC(F)(F)[CH]CCCBr + [H] | 425
fluoro: FCCCCC(F)(F)F | FCCC[CH]C(F)(F)F + [H] | 426
hydroxymethyl: OCCCCCC(F)(F)F | OCCCC[CH]C(F)(F)F + [H] | 427
methyl: CCCCCC(F)(F)F | CCCC[CH]C(F)(F)F + [H] | 427
ethyl: CCCCCCC(F)(F)F | CCCCC[CH]C(F)(F)F + [H] | 427
aminomethyl: NCCCCCC(F)(F)F | NCCCC[CH]C(F)(F)F + [H] | 427
ethynyl: C#CCCCCC(F)(F)F | C#CCCC[CH]C(F)(F)F + [H] | 427

ethyl: C#CCN(C)C(=O)CCC | C#CCN([CH2])C(=O)CCC + [H] | 388
amino: C#CCN(C)C(=O)CN | C#CCN([CH2])C(=O)CN + [H] | 390
isopropyl: C#CCN(C)C(=O)CC(C)C | C#CCN([CH2])C(=O)CC(C)C + [H] | 391
methoxycarbonyl: C#CCN(C)C(=O)CC(=O)OC | C#CCN([CH2])C(=O)CC(=O)OC + [H] | 392
acetamido: C#CCN(C)C(=O)CNC(C)=O | C#CCN([CH2])C(=O)CNC(C)=O + [H] | 393
hydroxy: C#CCN(C)C(=O)CO | C#CCN([CH2])C(=O)CO + [H] | 393
chloro: C#CCN(C)C(=O)CCl | C#CCN([CH2])C(=O)CCl + [H] | 393
chloromethyl: C#CCN(C)C(=O)CCCl | C#CCN([CH2])C(=O)CCCl + [H] | 395

Hydrogenation of the C=N bond with [H][H]:

substituent: molecule | product | reaction enthalpy (kJ/mol)
nitro: CC#CCC(=N)[N+](=O)[O-] | CC#CCC(N)[N+](=O)[O-] | -123
cyano: CC#CCC(=N)C#N | CC#CCC(N)C#N | -108
methoxycarbonyl: CC#CCC(=N)C(=O)OC | CC#CCC(N)C(=O)OC | -105
chloromethyl: CC#CCC(=N)CCl | CC#CCC(N)CCl | -99
H: CC#CCC=N | CC#CCCN | -96
phenyl: CC#CCC(=N)c1ccccc1 | CC#CCC(N)c1ccccc1 | -83
isopropenyl: C=C(C)C(=N)CC#CC | C=C(C)C(N)CC#CC | -77
hydroxy: CC#CCC(=N)O | CC#CCC(N)O | -58